Reaction enthalpies from bond strengths, computed (gas phase, 298.15 K, bond dissociation enthalpies in kJ/mol, machine-learned potential, ±2 kJ/mol)

COC(=O)CCCC(C)C + methane (C) -> methyl acetate (COC(C)=O) + CCCC(C)C
Broken: C-C in COC(=O)CCCC(C)C 393.5, C-H in methane (C) 438.0
Formed: C-C in methyl acetate (COC(C)=O) 395.3, C-H in CCCC(C)C 424.0
ΔH = 831.5 - 819.3 = 12.2 kJ/mol